# Conformers of C#Cc1c(/C=C/C(C)=O)cc(F)c(NC)c1C(N)=O (computed, isolated molecules, atoms numbered as in the SMILES, hydrogens last, from a machine-learned potential, ±0.004 eV)

conformer: shape, energy above the lowest (eV)
1: C3-C4-C5-C6 174°; C5-C6-C7-C8 0°; C11-C13-N14-C15 19°; C13-C16-C17-N18 -139°; C16-C17-N18-H31 -16°; hydrogen bond N14-H···O19 1.85 Å, 0.000
2: C3-C4-C5-C6 174°; C5-C6-C7-C8 178°; C11-C13-N14-C15 20°; C13-C16-C17-N18 -140°; C16-C17-N18-H31 -18°; hydrogen bond N14-H···O19 1.84 Å, 0.021
3: C3-C4-C5-C6 176°; C5-C6-C7-C8 178°; C11-C13-N14-C15 -17°; C13-C16-C17-N18 140°; C16-C17-N18-H31 173°; hydrogen bond N14-H···O19 1.83 Å, 0.022
4: C3-C4-C5-C6 166°; C5-C6-C7-C8 0°; C11-C13-N14-C15 -121°; C13-C16-C17-N18 57°; C16-C17-N18-H31 -20°, 0.134